**Enthalpies of isomers (calculated, gas phase, 298.15 K)**

C12H26ClN5S (±0.3 kcal/mol)

isomer	ΔH relative to the lowest isomer listed (kcal/mol)
CN[C@]12NCCSC[C@H]1[C@H](NN)CC[C@]2(Cl)N(C)C	0.0
CN[C@]12NCCSC[C@H]1[C@@H](NN)CC[C@]2(Cl)N(C)C	3.5
CN[C@]12NCCSC[C@H]1[C@@H](NN)CC[C@@]2(Cl)N(C)C	6.6

C12H18N4 (±0.7 kcal/mol)

isomer	ΔH relative to the lowest isomer listed (kcal/mol)
c1nc2c([nH]1)CC[C@H]2/N=N/C1CCCCC1	0.0
C(=C\N1CCCCC1)/[C@H]1CNc2[nH]cnc21	4.3
CCc1cnncc1/C=N/[C@H]1CCCNC1	7.7
c1cc(/N=N/[C@H]2CCCC[C@@H]3CC[C@@H]32)n[nH]1	27.3